Reaction thermochemistry, calculated (isolated molecules, 298.15 K, ±2 to 6 kJ/mol)

reaction: type, ΔH (kJ/mol), ΔG (kJ/mol), log10 K
O=CCOc1nn[nH]n1 + C#N -> N#CC(O)COc1nn[nH]n1: addition of hydrogen cyanide to the carbonyl group, -62.1, -16.3, 2.9
O=CCOc1nn[nH]n1 + NO -> ON=CCOc1nn[nH]n1 + O: oxime formation, -57.7, -52.6, 9.2
O=CCOc1nn[nH]n1 + ClCl -> O=CC(Cl)Oc1nn[nH]n1 + Cl: chlorination of a saturated carbon, -113.5, -113.1, 19.8
O=CCOc1nn[nH]n1 + C -> CC=O + COc1nn[nH]n1: exchange of groups with methane, 4.6, -5.7, 1.0
O=CCSc1cccc(C=Nc2nnsc2COC(F)(F)F)c1 + CN -> CN=CCSc1cccc(C=Nc2nnsc2COC(F)(F)F)c1 + O: imine formation with methylamine, -27.8, -20.2, 3.5
O=CCSc1cccc(C=Nc2nnsc2COC(F)(F)F)c1 + ClCl -> O=CCSc1cccc(C=Nc2nnsc2C(Cl)OC(F)(F)F)c1 + Cl: chlorination of a saturated carbon, -109.0, -106.7, 18.7
O=CCSc1cccc(C=Nc2nnsc2COC(F)(F)F)c1 + O[N+](=O)[O-] -> O=CCSc1cccc(C=Nc2nnsc2COC(F)(F)F)c1[N+](=O)[O-] + O: nitration of the aromatic ring with nitric acid, -98.1, -89.7, 15.7
O=CCSc1cccc(C=Nc2nnsc2COC(F)(F)F)c1 + O[N+](=O)[O-] -> O=CCSc1cc(C=Nc2nnsc2COC(F)(F)F)ccc1[N+](=O)[O-] + O: nitration of the aromatic ring with nitric acid, -101.6, -95.6, 16.7
O=CCc1ccccn1 + ClCl -> O=CC(Cl)c1ccccn1 + Cl: chlorination of a saturated carbon, -108.1, -105.2, 18.4
O=CCc1ccccn1 + O[N+](=O)[O-] -> O=CCc1ncccc1[N+](=O)[O-] + O: nitration of the aromatic ring with nitric acid, -112.7, -103.7, 18.2
O=CCc1ccccn1 + CO -> COC(O)Cc1ccccn1: addition of methanol to the carbonyl group, -64.4, -7.0, 1.2
O=CCc1ccccn1 + O[N+](=O)[O-] -> O=CCc1cccc([N+](=O)[O-])n1 + O: nitration of the aromatic ring with nitric acid, -118.0, -112.0, 19.6
O=CCc1cnc[nH]1 + OO -> O=C(O)Cc1cnc[nH]1 + O: oxidation of the C(=O)-H group with hydrogen peroxide, -371.3, -365.3, 64.0
O=CCc1cnc[nH]1 + NO -> ON=CCc1cnc[nH]1 + O: oxime formation, -57.1, -49.0, 8.6
O=CCc1cnc[nH]1 + C#N -> N#CC(O)Cc1cnc[nH]1: addition of hydrogen cyanide to the carbonyl group, -62.9, -15.3, 2.7
O=CCc1cnc[nH]1 + CN -> CN=CCc1cnc[nH]1 + O: imine formation with methylamine, -24.5, -18.5, 3.2
O=CCc1nnc[nH]1 + C -> C=O + CCc1nnc[nH]1: exchange of groups with methane, 48.8, 42.1, -7.4
O=CCc1nnc[nH]1 + O[N+](=O)[O-] -> O=CCc1nnc([N+](=O)[O-])[nH]1 + O: nitration of the aromatic ring with nitric acid, -93.6, -88.2, 15.4
O=CCc1nnc[nH]1 + NO -> ON=CCc1nnc[nH]1 + O: oxime formation, -48.9, -44.7, 7.8
O=CCc1nnc[nH]1 + ClCl -> O=CC(Cl)c1nnc[nH]1 + Cl: chlorination of a saturated carbon, -100.3, -98.6, 17.3
O=CN(B(O)O)C(C=Nc1onc2c1NCCCC2)c1nnon1 + ClCl -> O=CN(B(O)O)C(C=Nc1onc2c1NCCCC2Cl)c1nnon1 + Cl: chlorination of a saturated carbon, -100.0, -99.7, 17.5
O=CN(B(O)O)C(C=Nc1onc2c1NCCCC2)c1nnon1 + OO -> O=C(O)N(B(O)O)C(C=Nc1onc2c1NCCCC2)c1nnon1 + O: oxidation of the C(=O)-H group with hydrogen peroxide, -324.2, -320.3, 56.1
O=CN(B(O)O)C(C=Nc1onc2c1NCCCC2)c1nnon1 + [H][H] -> O=CN(B(O)O)C(CNc1onc2c1NCCCC2)c1nnon1: hydrogenation of the C=N bond, -81.2, -45.1, 7.9
O=CN(B(O)O)C(C=Nc1onc2c1NCCCC2)c1nnon1 + C -> Cc1nnon1 + O=CN(CC=Nc1onc2c1NCCCC2)B(O)O: exchange of groups with methane, 6.1, -9.2, 1.6
O=CN(C(=O)C(Nc1cc[nH]n1)c1ccccn1)c1cnncn1 + O[N+](=O)[O-] -> O=CN(C(=O)C(Nc1cc[nH]n1)c1ncccc1[N+](=O)[O-])c1cnncn1 + O: nitration of the aromatic ring with nitric acid, -100.0, -92.6, 16.2
O=CN(C(=O)C(Nc1cc[nH]n1)c1ccccn1)c1cnncn1 + O -> O=C(Nc1cnncn1)C(Nc1cc[nH]n1)c1ccccn1 + O=CO: hydrolysis of the C(=O)-N bond, -52.4, -59.8, 10.5
O=CN(C(=O)C(Nc1cc[nH]n1)c1ccccn1)c1cnncn1 + OO -> O=C(O)N(C(=O)C(Nc1cc[nH]n1)c1ccccn1)c1cnncn1 + O: oxidation of the C(=O)-H group with hydrogen peroxide, -358.0, -350.5, 61.4
O=CN(C(=O)C(Nc1cc[nH]n1)c1ccccn1)c1cnncn1 + C -> CC(Nc1cc[nH]n1)c1ccccn1 + O=CN(C=O)c1cnncn1: exchange of groups with methane, 35.8, 18.4, -3.2
O=CN(O)c1cnon1 + O[N+](=O)[O-] -> O=CN(O)c1nonc1[N+](=O)[O-] + O: nitration of the aromatic ring with nitric acid, -51.8, -43.8, 7.7
O=CN(O)c1cnon1 + OO -> O=C(O)N(O)c1cnon1 + O: oxidation of the C(=O)-H group with hydrogen peroxide, -336.4, -328.5, 57.5
O=CN(O)c1cnon1 + ClCl -> O=CN(O)c1nonc1Cl + Cl: chlorination of the aromatic ring, -87.8, -85.0, 14.9
O=CN(O)c1cnon1 + O -> O=CO + ONc1cnon1: hydrolysis of the C(=O)-N bond, 4.7, 0.2, -0.0
O=CN(O)c1nccs1 + O[N+](=O)[O-] -> O=CN(O)c1ncc([N+](=O)[O-])s1 + O: nitration of the aromatic ring with nitric acid, -101.1, -95.5, 16.7
O=CN(O)c1nccs1 + ClCl -> O=CN(O)c1ncc(Cl)s1 + Cl: chlorination of the aromatic ring, -101.0, -99.4, 17.4
O=CN(O)c1nccs1 + O[N+](=O)[O-] -> O=CN(O)c1nc([N+](=O)[O-])cs1 + O: nitration of the aromatic ring with nitric acid, -107.6, -102.3, 17.9
O=CN(O)c1nccs1 + ClCl -> O=CN(O)c1nc(Cl)cs1 + Cl: chlorination of the aromatic ring, -113.5, -111.7, 19.6
O=CN1CCCNC1 + OO -> O=C(O)N1CCCNC1 + O: oxidation of the C(=O)-H group with hydrogen peroxide, -344.2, -338.4, 59.3
O=CN1CCCNC1 + ClCl -> O=CN1CCCNC1Cl + Cl: chlorination of a saturated carbon, -145.0, -143.3, 25.1
O=CN1CCCNC1 + ClCl -> O=CN1CCC(Cl)NC1 + Cl: chlorination of a saturated carbon, -144.2, -141.3, 24.8
O=CN1CCSC1 + OO -> O=CN1CCS(=O)C1 + O: oxidation of the sulfur atom with hydrogen peroxide, -214.1, -208.1, 36.5
O=CN1CCSC1 + ClCl -> O=CN1CCSC1Cl + Cl: chlorination of a saturated carbon, -125.8, -124.3, 21.8
O=CN1CCSC1 + ClCl -> O=CN1CSCC1Cl + Cl: chlorination of a saturated carbon, -127.5, -127.0, 22.2
O=CN1CCSC1 + OO -> O=C(O)N1CCSC1 + O: oxidation of the C(=O)-H group with hydrogen peroxide, -347.6, -341.9, 59.9
O=CNC(=O)C1CSCCCc2nccnc21 + ClCl -> O=CNC(=O)C1CSC(Cl)CCc2nccnc21 + Cl: chlorination of a saturated carbon, -107.3, -103.1, 18.1
O=CNC(=O)C1CSCCCc2nccnc21 + ClCl -> O=CNC(=O)C1CSCCCc2ncc(Cl)nc21 + Cl: chlorination of the aromatic ring, -127.3, -125.2, 21.9
O=CNC(=O)C1CSCCCc2nccnc21 + C -> CC1CSCCCc2nccnc21 + O=CNC=O: exchange of groups with methane, 36.3, 25.7, -4.5
O=CNC(=O)C1CSCCCc2nccnc21 + ClCl -> O=CNC(=O)C1CSCCCc2nc(Cl)cnc21 + Cl: chlorination of the aromatic ring, -123.9, -122.6, 21.5